Distorted molecules: calculated positions (Å) and forces (meV/Å, ±9); atoms in the order of the SMILES, hydrogens last

C=C(C)COCOCNC(C)=O

Energy above the relaxed shape: 344 meV

C1: at (-0.448, -1.513, -1.984); force (-556, 913, -1774)
C2: at (0.179, -1.914, -0.911); force (273, -1152, 2400)
C3: at (-0.090, -3.258, -0.224); force (-472, 622, -1535)
C4: at (1.177, -1.044, -0.208); force (678, 59, -1127)
O5: at (0.821, -0.881, 1.146); force (-300, 387, 102)
C6: at (1.698, -0.013, 1.808); force (154, 24, 1473)
O7: at (1.669, 1.329, 1.398); force (-667, -235, -309)
C8: at (0.401, 1.956, 1.628); force (122, -1311, 2755)
N9: at (-0.618, 1.646, 0.723); force (-1234, -877, -1629)
C10: at (-0.923, 2.478, -0.340); force (383, -24, 55)
C11: at (-1.942, 1.968, -1.349); force (-373, 1676, 687)
O12: at (-0.421, 3.577, -0.426); force (2, 373, -213)
H13: at (-0.203, -0.541, -2.437); force (-255, -487, 212)
H14: at (-1.176, -2.139, -2.496); force (161, 127, 85)
H15: at (-0.451, -3.102, 0.778); force (1, 13, 373)
H16: at (0.844, -3.813, -0.204); force (-57, -272, 123)
H17: at (-0.868, -3.795, -0.811); force (661, 139, 488)
H18: at (2.176, -1.533, -0.256); force (-327, 298, 30)
H19: at (1.233, -0.073, -0.741); force (97, -366, 419)
H20: at (2.733, -0.340, 1.645); force (-154, 98, 104)
H21: at (1.415, -0.088, 2.909); force (312, 58, -1280)
H22: at (0.053, 1.655, 2.690); force (554, 355, -1488)
H23: at (0.560, 3.002, 1.621); force (244, 916, -198)
H24: at (-0.944, 0.684, 0.638); force (303, 477, 326)
H25: at (-2.112, 0.936, -1.217); force (-322, -1187, -62)
H26: at (-1.630, 2.204, -2.370); force (30, -44, 313)
H27: at (-2.883, 2.537, -1.127); force (739, -581, -335)

CSCC(=S)c1ccc(C#N)cc1

Energy above the relaxed shape: 7946 meV

C1: at (2.150, 3.136, 0.186); force (6204, 17, 2498)
S2: at (0.482, 2.842, 0.686); force (226, -711, -2410)
C3: at (-0.034, 2.085, -1.013); force (-1263, -2538, 1526)
C4: at (0.577, 0.559, -1.315); force (-4958, 2144, 4943)
S5: at (1.871, 0.420, -2.103); force (3513, -679, -2548)
C6: at (-0.145, -0.618, -0.415); force (-1729, 15580, -1139)
C7: at (-1.149, -0.170, 0.389); force (-2146, -2558, 4976)
C8: at (-1.752, -1.169, 1.301); force (10187, -1252, -10257)
C9: at (-1.442, -2.474, 0.940); force (-117, -5784, -703)
C10: at (-2.246, -3.747, 1.542); force (14511, 24827, -16133)
N11: at (-2.679, -4.472, 2.085); force (-12857, -21567, 15519)
C12: at (-0.457, -2.914, -0.047); force (-547, 6687, 1836)
C13: at (0.262, -1.717, -0.624); force (3222, -17596, -3290)
H14: at (2.868, 3.604, 1.162); force (-2557, -1036, -2334)
H15: at (2.521, 3.804, -0.630); force (-1504, -198, 350)
H16: at (2.888, 2.212, 0.038); force (-2187, 1185, 185)
H17: at (-1.175, 2.029, -0.915); force (1687, 230, -552)
H18: at (0.308, 2.702, -1.809); force (121, 662, -410)
H19: at (-1.384, 0.822, 0.712); force (139, 520, -700)
H20: at (-2.469, -0.993, 1.797); force (-9332, 2590, 7165)
H21: at (-0.212, -3.873, -0.346); force (85, -1769, -191)
H22: at (0.955, -2.055, -1.486); force (-700, 1244, 1668)